**Calculated conformers (isolated molecules, atoms numbered as in the SMILES, hydrogens last, ±0.4 kJ/mol)**

CP(C)[C@H](Nc1ncnc2c[nH]cc12)[C@@H]1CC[C@H]2[C@H]1CC[C@H]2C#N:

conformer: shape, relative energy (kJ/mol)
1: C1-P2-C4-N5 -72°; P2-C4-N5-C6 127°; C4-N5-C6-N7 -12°; P2-C4-C15-C16 177°, 0.00
2: C1-P2-C4-N5 48°; P2-C4-N5-C6 136°; C4-N5-C6-N7 178°; P2-C4-C15-C16 -64°, 7.86
3: C1-P2-C4-N5 -167°; P2-C4-N5-C6 134°; C4-N5-C6-N7 -2°; P2-C4-C15-C16 -73°, 8.64
4: C1-P2-C4-N5 -56°; P2-C4-N5-C6 149°; C4-N5-C6-N7 -11°; P2-C4-C15-C16 65°, 15.08

COC/C=C/C=C/C=C/CC#N:

1: C1-O2-C3-C4 -81°; O2-C3-C4-C5 -11°; C4-C5-C6-C7 -180°; C6-C7-C8-C9 180°; C8-C9-C10-C11 0°, 0.00
2: C1-O2-C3-C4 -180°; O2-C3-C4-C5 0°; C4-C5-C6-C7 -180°; C6-C7-C8-C9 -180°; C8-C9-C10-C11 -122°, 0.49
3: C1-O2-C3-C4 70°; O2-C3-C4-C5 -123°; C4-C5-C6-C7 -180°; C6-C7-C8-C9 180°; C8-C9-C10-C11 -124°, 1.04
4: C1-O2-C3-C4 -70°; O2-C3-C4-C5 123°; C4-C5-C6-C7 180°; C6-C7-C8-C9 180°; C8-C9-C10-C11 -123°, 1.10
5: C1-O2-C3-C4 177°; O2-C3-C4-C5 126°; C4-C5-C6-C7 -180°; C6-C7-C8-C9 180°; C8-C9-C10-C11 -123°, 2.07

COC/C=C/C=C\C=C/CC#N:

1: C1-O2-C3-C4 -180°; O2-C3-C4-C5 1°; C4-C5-C6-C7 -179°; C6-C7-C8-C9 -178°; C8-C9-C10-C11 -118°, 0.00
2: C1-O2-C3-C4 70°; O2-C3-C4-C5 -123°; C4-C5-C6-C7 -179°; C6-C7-C8-C9 -179°; C8-C9-C10-C11 -121°, 1.79
3: C1-O2-C3-C4 -70°; O2-C3-C4-C5 124°; C4-C5-C6-C7 -179°; C6-C7-C8-C9 -180°; C8-C9-C10-C11 -122°, 1.86
4: C1-O2-C3-C4 -82°; O2-C3-C4-C5 -10°; C4-C5-C6-C7 -179°; C6-C7-C8-C9 -178°; C8-C9-C10-C11 -118°, 2.94
5: C1-O2-C3-C4 -177°; O2-C3-C4-C5 -127°; C4-C5-C6-C7 180°; C6-C7-C8-C9 -180°; C8-C9-C10-C11 -120°, 2.94

COC/C=C/C=C\C=C\CC#N:

1: C1-O2-C3-C4 71°; O2-C3-C4-C5 -122°; C4-C5-C6-C7 180°; C6-C7-C8-C9 180°; C8-C9-C10-C11 1°, 0.00
2: C1-O2-C3-C4 -177°; O2-C3-C4-C5 -127°; C4-C5-C6-C7 180°; C6-C7-C8-C9 179°; C8-C9-C10-C11 -1°, 1.22
3: C1-O2-C3-C4 82°; O2-C3-C4-C5 8°; C4-C5-C6-C7 178°; C6-C7-C8-C9 178°; C8-C9-C10-C11 -4°, 2.59
4: C1-O2-C3-C4 180°; O2-C3-C4-C5 -1°; C4-C5-C6-C7 179°; C6-C7-C8-C9 180°; C8-C9-C10-C11 -124°, 2.70
5: C1-O2-C3-C4 70°; O2-C3-C4-C5 -123°; C4-C5-C6-C7 180°; C6-C7-C8-C9 180°; C8-C9-C10-C11 -122°, 4.74

NC[C@H]1CCCCC[C@@H]1CO:

1: H12-N1-C2-C3 165°; N1-C2-C3-C4 163°; C8-C9-C10-O11 176°; C9-C10-O11-H30 -19°; hydrogen bond O11-H···N1 1.97 Å, 0.00
2: H12-N1-C2-C3 56°; N1-C2-C3-C4 -67°; C8-C9-C10-O11 152°; C9-C10-O11-H30 26°; hydrogen bond O11-H···N1 1.90 Å, 2.37
3: H12-N1-C2-C3 174°; N1-C2-C3-C4 162°; C8-C9-C10-O11 147°; C9-C10-O11-H30 57°; hydrogen bond O11-H···N1 1.84 Å, 4.90
4: H12-N1-C2-C3 69°; N1-C2-C3-C4 69°; C8-C9-C10-O11 64°; C9-C10-O11-H30 63°, 9.25
5: H12-N1-C2-C3 -63°; N1-C2-C3-C4 66°; C8-C9-C10-O11 65°; C9-C10-O11-H30 65°, 10.38

C=C(C(=O)O)c1ccc(N)c2c1[C@H](B(O)O)CCCC2:

1: C1-C2-C3-O4 178°; C2-C3-O5-H23 180°; C1-C2-C6-C7 73°; C8-C9-N10-H26 -149°; C12-C13-B14-O15 -134°; hydrogen bond O16-H···O4 1.89 Å, 0.00
2: C1-C2-C3-O4 171°; C2-C3-O5-H23 179°; C1-C2-C6-C7 -62°; C8-C9-N10-H26 -18°; C12-C13-B14-O15 17°, 1.33
3: C1-C2-C3-O4 -11°; C2-C3-O5-H23 -179°; C1-C2-C6-C7 -65°; C8-C9-N10-H26 -145°; C12-C13-B14-O15 -169°, 12.20
4: C1-C2-C3-O4 16°; C2-C3-O5-H23 -178°; C1-C2-C6-C7 56°; C8-C9-N10-H26 -148°; C12-C13-B14-O15 -20°, 19.38
5: C1-C2-C3-O4 10°; C2-C3-O5-H23 -179°; C1-C2-C6-C7 66°; C8-C9-N10-H26 -23°; C12-C13-B14-O15 8°, 27.82